Binding of pairs of molecules (computed, isolated molecules, best geometry found, against the relaxed molecules far apart, from a machine-learned potential, ±0.1 kcal/mol):

pair: energy gained on contact (kcal/mol), closest contact
- O=[N+]([O-])C(Cl)Cl with CBr (bromomethane): 4.5, O···H 2.65 Å

12
O=[N+]([O-])C(Cl)Cl and CBr, energy gained on contact 4.5 kcal/mol
O -0.753 0.829 1.350
N -1.017 0.636 0.184
O -1.588 -0.331 -0.288
C -0.625 1.687 -0.855
Cl 0.597 2.751 -0.245
Cl -2.092 2.531 -1.307
H -0.252 1.121 -1.699
C 1.060 -1.949 0.713
Br 1.921 -0.920 -0.690
H 0.937 -1.294 1.566
H 1.710 -2.783 0.941
H 0.102 -2.278 0.331